Bonds broken and formed (calculated, isolated molecules, 298.15 K, bond dissociation enthalpies in kcal/mol, ±0.5 kcal/mol):

c1coc(C2CC2)n1 + chlorine, ClCl -> ClC1CC1c1ncco1 + hydrogen chloride, Cl; broken C-H in c1coc(C2CC2)n1 109.3, Cl-Cl in chlorine, ClCl 57.8; formed C-Cl in ClC1CC1c1ncco1 91.8, H-Cl in hydrogen chloride, Cl 103.0; ΔH 167.1 - 194.8 = -27.7 kcal/mol